# Conformers, calculated (isolated molecules, atoms numbered as in the SMILES, hydrogens last, ±0.1 kcal/mol)

## CC(=O)NCCn1nnnc1C(=O)OCNN

conformer	shape	ΔE (kcal/mol)
1	C1-C2-N4-C5 -172°; C2-N4-C5-C6 68°; N4-C5-C6-N7 60°; C5-C6-N7-N8 -94°; N10-C11-C12-O13 167°	0.00
2	C1-C2-N4-C5 -179°; C2-N4-C5-C6 -72°; N4-C5-C6-N7 -166°; C5-C6-N7-N8 92°; N10-C11-C12-O13 -165°	1.93
3	C1-C2-N4-C5 -170°; C2-N4-C5-C6 70°; N4-C5-C6-N7 60°; C5-C6-N7-N8 -96°; N10-C11-C12-O13 9°	2.59
4	C1-C2-N4-C5 178°; C2-N4-C5-C6 80°; N4-C5-C6-N7 -175°; C5-C6-N7-N8 -62°; N10-C11-C12-O13 -159°	2.71
5	C1-C2-N4-C5 -174°; C2-N4-C5-C6 71°; N4-C5-C6-N7 61°; C5-C6-N7-N8 -96°; N10-C11-C12-O13 4°	2.80

## CC(=O)NCN(C)[C@H](C/N=N/c1ncon1)C(C)(C)c1nnns1

conformer	shape	ΔE (kcal/mol)
1	C1-C2-N4-C5 176°; C2-N4-C5-N6 -104°; N4-C5-N6-C7 64°; C5-N6-C8-C9 -94°; N6-C8-C9-N10 62°	0.00
2	C1-C2-N4-C5 9°; C2-N4-C5-N6 107°; N4-C5-N6-C7 -68°; C5-N6-C8-C9 34°; N6-C8-C9-N10 63°	0.97
3	C1-C2-N4-C5 -15°; C2-N4-C5-N6 -106°; N4-C5-N6-C7 -71°; C5-N6-C8-C9 -101°; N6-C8-C9-N10 -75°	1.00
4	C1-C2-N4-C5 172°; C2-N4-C5-N6 -103°; N4-C5-N6-C7 65°; C5-N6-C8-C9 73°; N6-C8-C9-N10 178°	1.15
5	C1-C2-N4-C5 176°; C2-N4-C5-N6 163°; N4-C5-N6-C7 -79°; C5-N6-C8-C9 34°; N6-C8-C9-N10 53°	1.89

## CC(=O)NCN(C)[C@]1(C(C)C)CO1

conformer	shape	ΔE (kcal/mol)
1	C1-C2-N4-C5 178°; C2-N4-C5-N6 -100°; N4-C5-N6-C7 61°; C5-N6-C8-C9 -109°; N6-C8-C9-C10 62°	0.00
2	C1-C2-N4-C5 175°; C2-N4-C5-N6 -99°; N4-C5-N6-C7 61°; C5-N6-C8-C9 -106°; N6-C8-C9-C10 61°	0.03
3	C1-C2-N4-C5 180°; C2-N4-C5-N6 128°; N4-C5-N6-C7 158°; C5-N6-C8-C9 150°; N6-C8-C9-C10 159°	1.83
4	C1-C2-N4-C5 177°; C2-N4-C5-N6 -110°; N4-C5-N6-C7 75°; C5-N6-C8-C9 86°; N6-C8-C9-C10 -166°	3.72
5	C1-C2-N4-C5 178°; C2-N4-C5-N6 -111°; N4-C5-N6-C7 72°; C5-N6-C8-C9 122°; N6-C8-C9-C10 60°	3.76

## CC(=O)NCN(C)[C@]1(F)CCCC[C@H](C(N)=O)C1

conformer	shape	ΔE (kcal/mol)
1	C1-C2-N4-C5 174°; C2-N4-C5-N6 -103°; N4-C5-N6-C7 57°; C5-N6-C8-F9 49°; C13-C14-C15-N16 101°	0.00
2	C1-C2-N4-C5 -175°; C2-N4-C5-N6 104°; N4-C5-N6-C7 -63°; C5-N6-C8-F9 -66°; C13-C14-C15-N16 -30°	1.15
3	C1-C2-N4-C5 -176°; C2-N4-C5-N6 77°; N4-C5-N6-C7 78°; C5-N6-C8-F9 -84°; C13-C14-C15-N16 158°	1.15
4	C1-C2-N4-C5 178°; C2-N4-C5-N6 -111°; N4-C5-N6-C7 81°; C5-N6-C8-F9 -51°; C13-C14-C15-N16 98°	1.39
5	C1-C2-N4-C5 175°; C2-N4-C5-N6 -111°; N4-C5-N6-C7 85°; C5-N6-C8-F9 -49°; C13-C14-C15-N16 157°	1.77

## CC(=O)NCN(C)[C@]1(F)CCCC[C@@H](C(N)=O)C1

conformer	shape	ΔE (kcal/mol)
1	C1-C2-N4-C5 174°; C2-N4-C5-N6 -104°; N4-C5-N6-C7 62°; C5-N6-C8-F9 69°; C13-C14-C15-N16 -93°	0.00
2	C1-C2-N4-C5 174°; C2-N4-C5-N6 -106°; N4-C5-N6-C7 63°; C5-N6-C8-F9 63°; C13-C14-C15-N16 29°	1.90
3	C1-C2-N4-C5 175°; C2-N4-C5-N6 -90°; N4-C5-N6-C7 -75°; C5-N6-C8-F9 -177°; C13-C14-C15-N16 -168°; hydrogen bond N16-H···O3 1.93 Å	2.95
4	C1-C2-N4-C5 -180°; C2-N4-C5-N6 110°; N4-C5-N6-C7 -77°; C5-N6-C8-F9 60°; C13-C14-C15-N16 -94°	3.76
5	C1-C2-N4-C5 -12°; C2-N4-C5-N6 -134°; N4-C5-N6-C7 -76°; C5-N6-C8-F9 155°; C13-C14-C15-N16 -131°; hydrogen bond N16-H···O3 1.97 Å	4.08

## CC(=O)NCN(C)[C@H]1CC[C@@H](/N=N/c2ccco2)C[C@]1(F)Cl

conformer	shape	ΔE (kcal/mol)
1	C1-C2-N4-C5 168°; C2-N4-C5-N6 -106°; N4-C5-N6-C7 -160°; C5-N6-C8-C9 113°; C10-C11-N12-N13 -115°; N6 on C8 axial; N12 on C11 equatorial; F21 on C20 equatorial; Cl22 on C20 axial	0.00
2	C1-C2-N4-C5 172°; C2-N4-C5-N6 -101°; N4-C5-N6-C7 -163°; C5-N6-C8-C9 89°; C10-C11-N12-N13 -113°	0.69
3	C1-C2-N4-C5 176°; C2-N4-C5-N6 -82°; N4-C5-N6-C7 -75°; C5-N6-C8-C9 -72°; C10-C11-N12-N13 -108°; N6 on C8 axial; N12 on C11 equatorial; F21 on C20 equatorial; Cl22 on C20 axial	0.89
4	C1-C2-N4-C5 177°; C2-N4-C5-N6 -83°; N4-C5-N6-C7 -79°; C5-N6-C8-C9 -56°; C10-C11-N12-N13 -115°	2.98